Distorted molecules, calculated positions (Å), relaxed positions (Å), forces (meV/Å, ±9) and work on the way back, half of force times distance (meV). Atoms in the order of the SMILES, hydrogens last

CCOCOCSC

atom x y z x0 y0 z0 Fx Fy Fz work
C1 -2.011 -2.544 -1.133 -2.051 -2.506 -1.080 -3108 3183 5259 262
C2 -1.375 -1.182 -1.179 -1.351 -1.180 -1.237 2009 -2513 -5730 188
O3 0.008 -1.328 -0.957 0.021 -1.368 -0.907 -1300 -2890 1374 84
C4 0.716 -0.223 -1.051 0.777 -0.207 -1.049 3236 -871 3588 95
O5 0.453 0.752 -0.131 0.434 0.793 -0.126 -1578 2296 -62 62
C6 0.678 0.469 1.199 0.745 0.414 1.204 2330 -3410 414 173
S7 0.260 1.735 2.332 0.297 1.709 2.344 -81 678 -57 -11
C8 1.440 3.012 1.802 1.474 2.964 1.815 2437 -2879 -262 109
H9 -3.100 -2.416 -1.390 -3.102 -2.410 -1.346 1043 -360 339 5
H10 -1.923 -2.869 -0.011 -1.986 -2.850 -0.049 -474 322 -1934 55
H11 -1.598 -3.261 -1.660 -1.595 -3.256 -1.723 2177 -3123 -2921 87
H12 -1.418 -0.807 -2.273 -1.423 -0.817 -2.269 -464 -108 1497 5
H13 -1.808 -0.535 -0.564 -1.788 -0.422 -0.585 -1739 2784 2658 112
H14 0.661 0.175 -1.938 0.625 0.246 -2.031 -857 2701 -4903 339
H15 1.764 -0.508 -0.950 1.817 -0.514 -0.918 317 -374 240 13
H16 1.824 0.197 1.273 1.815 0.197 1.283 -1751 540 221 9
H17 0.153 -0.514 1.493 0.182 -0.473 1.502 462 1551 -128 38
H18 1.323 3.844 2.406 1.309 3.838 2.441 -233 1535 1246 19
H19 1.326 3.275 0.781 1.303 3.227 0.776 -427 185 -887 3
H20 2.536 2.599 1.898 2.496 2.616 1.954 -1998 753 46 48

Sum of the work: 1695 meV. Energy above the relaxed shape: 1646 meV

Cc1ccc(/C=C/[C@@H]2C[C@@H]2C=O)cc1

atom x y z x0 y0 z0 Fx Fy Fz work
C1 3.857 -3.166 -0.008 3.930 -3.180 -0.001 3991 1356 2260 144
C2 2.876 -2.069 0.050 2.925 -2.064 -0.017 -233 1187 -1429 45
C3 3.337 -0.697 -0.057 3.326 -0.734 -0.114 313 -2535 -294 54
C4 2.427 0.317 -0.081 2.393 0.295 -0.107 -296 -1998 23 27
C5 1.074 0.087 -0.010 1.026 0.033 0.002 -2064 -1589 879 98
C6 0.112 1.185 0.046 0.080 1.153 0.003 -2363 -1441 -47 62
C7 -1.267 1.062 0.229 -1.238 1.073 0.228 3982 1015 -403 64
C8 -2.098 2.238 0.179 -2.118 2.250 0.218 -1909 -907 1183 37
C9 -3.298 2.326 1.093 -3.345 2.293 1.067 101 1588 -1671 -7
C10 -3.519 2.166 -0.403 -3.521 2.182 -0.422 982 -1199 2661 -36
C11 -4.011 0.892 -0.865 -3.980 0.902 -0.995 -30 3595 -6425 435
O12 -3.926 -0.166 -0.421 -3.942 -0.160 -0.414 160 -4687 3340 -4
C13 0.607 -1.248 0.074 0.623 -1.305 0.091 568 -1642 -282 49
C14 1.494 -2.378 0.009 1.557 -2.329 0.083 3096 10598 546 377
H15 3.560 -4.102 -0.310 3.500 -4.101 -0.391 -1248 -1912 -986 76
H16 4.250 -3.355 1.060 4.273 -3.381 1.015 -482 279 -1309 20
H17 4.835 -2.931 -0.571 4.804 -2.930 -0.600 -1616 -62 611 16
H18 4.408 -0.489 -0.285 4.379 -0.501 -0.202 -919 -292 550 38
H19 2.794 1.239 -0.252 2.728 1.321 -0.187 889 3217 -339 92
H20 0.568 2.105 -0.186 0.515 2.129 -0.190 54 1381 -133 15
H21 -1.680 0.128 0.481 -1.709 0.121 0.436 -562 -908 131 8
H22 -1.619 3.146 0.033 -1.620 3.195 0.046 837 1431 -545 31
H23 -3.572 1.458 1.568 -3.579 1.395 1.621 -353 -1775 1378 94
H24 -3.664 3.253 1.517 -3.619 3.227 1.531 449 -42 39 11
H25 -3.778 2.993 -0.923 -3.817 3.064 -0.972 -953 2215 -1645 138
H26 -4.281 0.930 -2.036 -4.363 0.956 -2.028 -180 348 1772 19
H27 -0.457 -1.510 0.156 -0.429 -1.550 0.154 449 540 -162 -4
H28 1.242 -3.273 0.059 1.219 -3.356 0.144 -2664 -7757 299 365

Sum of the work: 2264 meV. Energy above the relaxed shape: 2203 meV

C#C[C@@H]1N[C@@H]1C1CCC1

atom x y z x0 y0 z0 Fx Fy Fz work
C1 3.122 -1.247 0.310 3.122 -1.247 0.310 -19 29 21 0
C2 2.455 -0.342 0.748 2.455 -0.342 0.748 103 25 -167 0
C3 1.667 0.733 1.293 1.667 0.733 1.293 -530 -643 317 0
N4 0.591 0.344 2.275 0.599 0.425 2.271 676 5746 -802 237
C5 0.230 0.867 0.922 0.230 0.867 0.922 188 -782 498 0
C6 -0.409 -0.071 -0.046 -0.409 -0.071 -0.046 49 60 -126 0
C7 -1.950 -0.211 -0.038 -1.950 -0.211 -0.038 18 26 -18 0
C8 -1.896 -0.315 -1.579 -1.896 -0.315 -1.579 -18 -9 4 0
C9 -0.510 0.362 -1.526 -0.510 0.362 -1.526 -16 -12 -31 0
H10 3.713 -2.042 -0.071 3.713 -2.042 -0.071 1 -6 -2 0
H11 2.221 1.630 1.531 2.221 1.630 1.531 -70 -31 213 0
H12 0.501 -0.586 2.319 0.501 -0.586 2.319 -326 -4390 -150 0
H13 -0.164 1.877 0.906 -0.164 1.877 0.906 -48 -34 234 0
H14 0.061 -1.054 0.021 0.061 -1.054 0.021 1 19 -2 0
H15 -2.417 0.723 0.276 -2.417 0.723 0.276 -4 0 2 0
H16 -2.387 -1.034 0.522 -2.387 -1.034 0.522 -4 -11 14 0
H17 -1.815 -1.353 -1.899 -1.815 -1.353 -1.899 1 14 -2 0
H18 -2.682 0.172 -2.150 -2.682 0.172 -2.150 3 -3 2 0
H19 -0.600 1.446 -1.602 -0.600 1.446 -1.602 -4 2 -4 0
H20 0.266 0.019 -2.207 0.266 0.019 -2.207 1 1 -3 0

Sum of the work: 237 meV. Energy above the relaxed shape: 220 meV

CS(=O)(=O)/C(O)=C/C(=O)Cc1ccc(F)cc1

atom x y z x0 y0 z0 Fx Fy Fz work
C1 4.110 -1.148 -0.544 4.061 -1.046 -0.642 -4096 4414 -5019 571
S2 2.829 -2.143 -0.053 2.847 -2.143 0.008 435 1557 6822 212
O3 3.204 -3.433 -0.452 3.185 -3.477 -0.374 -203 -2365 -457 36
O4 2.615 -1.767 1.423 2.597 -1.812 1.378 75 -1486 -4371 131
C5 1.369 -1.687 -0.891 1.386 -1.675 -0.914 3985 -281 -3997 78
O6 1.533 -1.677 -2.240 1.553 -1.728 -2.226 2549 -817 1825 59
C7 0.310 -1.364 -0.282 0.248 -1.348 -0.269 -5681 1095 4985 217
C8 -0.921 -1.110 -1.014 -0.947 -1.055 -1.049 -306 780 -3121 80
O9 -0.879 -1.104 -2.279 -0.924 -1.066 -2.283 -745 -132 1996 10
C10 -2.207 -0.702 -0.299 -2.210 -0.698 -0.303 66 -1248 211 -3
C11 -2.014 0.663 0.318 -2.050 0.656 0.345 20 -2165 -319 3
C12 -1.911 1.783 -0.407 -2.004 1.802 -0.451 -1023 3166 -2613 135
C13 -1.822 3.103 0.137 -1.826 3.057 0.116 58 -593 -852 22
C14 -1.746 3.192 1.524 -1.690 3.146 1.490 639 -1055 -1207 63
F15 -1.497 4.382 2.067 -1.518 4.356 2.045 -321 -6 469 -2
C16 -1.757 2.006 2.289 -1.727 2.034 2.309 372 2670 1281 56
C17 -1.880 0.800 1.643 -1.907 0.786 1.724 -326 -3189 5922 267
H18 4.071 -1.173 -1.719 4.129 -1.202 -1.715 605 -178 2137 24
H19 3.781 -0.084 -0.315 3.782 -0.025 -0.398 519 -1155 -93 -30
H20 5.009 -1.303 -0.139 4.994 -1.318 -0.153 3156 -1289 1604 -25
H21 0.682 -1.576 -2.622 0.667 -1.492 -2.607 -2110 502 -778 31
H22 0.140 -1.315 0.847 0.241 -1.316 0.809 1089 -247 -1692 87
H23 -2.420 -1.527 0.468 -2.397 -1.454 0.460 139 1418 -803 57
H24 -3.038 -0.664 -1.026 -3.032 -0.701 -1.016 554 -217 234 7
H25 -2.123 1.701 -1.486 -2.107 1.711 -1.524 500 159 433 -3
H26 -1.795 3.984 -0.563 -1.793 3.953 -0.486 -12 -1032 1107 59
H27 -1.626 2.221 3.392 -1.619 2.151 3.378 -245 -1011 -1341 44
H28 -1.957 -0.191 2.411 -1.940 -0.094 2.353 303 2704 -2365 202

Sum of the work: 2389 meV. Energy above the relaxed shape: 2463 meV

C/C=C\O[Si](C)(C)C

atom x y z x0 y0 z0 Fx Fy Fz work
C1 -0.557 1.356 -3.131 -0.517 1.336 -3.145 1497 -664 448 33
C2 0.725 0.604 -2.580 0.640 0.541 -2.634 -4511 1649 -1772 188
C3 0.789 0.035 -1.433 0.746 0.070 -1.392 -3156 1051 3393 156
O4 -0.300 0.302 -0.492 -0.213 0.275 -0.445 2356 -1400 -391 112
Si5 -0.102 -0.353 1.054 -0.117 -0.306 1.106 -392 3064 223 81
C6 -1.658 0.273 1.904 -1.680 0.265 1.923 -1230 -2173 696 29
C7 0.041 -2.118 1.092 -0.007 -2.164 1.063 -620 -2526 -666 83
C8 1.402 0.433 1.903 1.387 0.401 1.943 115 -3236 1677 84
H9 -1.029 0.886 -4.038 -0.999 0.833 -3.983 558 93 1145 37
H10 -0.170 2.315 -3.463 -0.194 2.315 -3.500 -341 351 15 4
H11 -1.250 1.473 -2.291 -1.257 1.483 -2.363 10 53 -543 20
H12 1.354 0.290 -3.289 1.460 0.320 -3.304 2832 -714 -2496 158
H13 1.604 -0.509 -1.089 1.614 -0.502 -1.083 1174 -1023 687 4
H14 -2.626 -0.076 1.383 -2.554 -0.134 1.409 1493 259 821 57
H15 -1.726 1.326 1.913 -1.748 1.352 1.912 173 1291 -77 15
H16 -1.696 -0.052 3.004 -1.718 -0.066 2.962 -33 276 -1527 30
H17 0.890 -2.552 0.576 0.888 -2.499 0.538 401 166 -16 4
H18 0.015 -2.559 2.080 0.030 -2.576 2.074 190 196 423 -2
H19 -0.816 -2.599 0.592 -0.872 -2.592 0.558 40 325 20 0
H20 2.357 0.124 1.470 2.304 0.110 1.429 -91 117 -204 6
H21 1.486 0.035 3.007 1.462 0.048 2.972 -376 743 -1902 43
H22 1.352 1.466 1.941 1.347 1.490 1.961 -92 2097 46 26

Sum of the work: 1168 meV. Energy above the relaxed shape: 1207 meV